# Deprotonation enthalpies of C#CCCc1cccc(C(N)=O)c1, calculated (isolated molecules, 298.15 K, machine-learned potential, ±2 kJ/mol)

ion formed: atom, deprotonation enthalpy (kJ/mol)
C#CCCc1cccc(C([NH-])=O)c1: N, 1475
[C-]#CCCc1cccc(C(N)=O)c1: C, 1514